**Proton affinities (computed, gas phase, 298.15 K, machine-learned potential, ±2 kJ/mol)**

CCCN(C)C(=O)CCN

ion formed	atom	proton affinity (kJ/mol)
CCCN(C)C(=[OH+])CCN	O	984.2
CCCN(C)C(=O)CC[NH3+]	N	983.5

CCCN(C)C(=O)CCO

ion formed	atom	proton affinity (kJ/mol)
CCCN(C)C(=[OH+])CCO	O	946.7

CCCN(C)C(=O)CN

ion formed	atom	proton affinity (kJ/mol)
CCCN(C)C(=[OH+])CN	O	960.7
CCCN(C)C(=O)C[NH3+]	N	953.6

CCCN(C)C(=O)COC

ion formed	atom	proton affinity (kJ/mol)
CCCN(C)C(=[OH+])COC	O	947.3